Isomers (calculated, gas phase, 298.15 K)

**C11H13NO2 (±0.01 eV)**

isomer: relative enthalpy (eV)
- COc1ccc(/C(C)=C/C(N)=O)cc1: 0.000
- COc1ccc(/C(C)=C\C(N)=O)cc1: 0.043

**C6H7BrO3 (±0.009 eV)**

- CC(=O)[C@H]1C[C@@H](Br)C(=O)O1: 0.000
- CC(=O)[C@H]1C[C@H](Br)C(=O)O1: 0.018

**C8H15NO2 (±0.009 eV)**

- CC(C)[C@H]1C[C@@H](CN)C(=O)O1: 0.000
- CC(C)[C@H]1C[C@H](CN)C(=O)O1: 0.031

**C9H11NSi (±0.009 eV)**

- [SiH3]/C=C/C=N/c1ccccc1: 0.000
- [SiH3]/C=C\C=N\c1ccccc1: 0.052
- [SiH3]/C=C/C=N\c1ccccc1: 0.118
- [SiH3]/C=C\C=N/c1ccccc1: 0.210

**C2H3ClN2O2 (±0.014 eV)**

- O=CNC(=O)NCl: 0.000
- N=C(CCl)[N+](=O)[O-]: 2.910
- O=[N+]([O-])N1C[C@H]1Cl: 4.333
- O=[N+]([O-])[C@H]1C[N@]1Cl: 4.730

**C7H12O3 (±0.02 eV)**

- O=C(O)[C@H]1CCC[C@H](O)C1: 0.000
- CC(=O)OC[C@H](C)C(C)=O: 0.430
- CC[C@H]1C(=O)OC[C@H]1OC: 1.057
- O=C[C@H]1CCC[C@@H](CO)O1: 1.424
- COCC(=O)CCC(C)=O: 1.441
- C/C=C/C(=O)OCCOC: 1.681
- COCC/C=C\OC(C)=O: 1.704
- COCC(=O)/C=C\CCO: 2.300